# Computed vibrations (gas phase, harmonic)

## CC\C=C/C=C/C=C\[C@@H]1CO1, C10H14O

Vibrational wavenumbers, cm⁻¹: 25, 40, 55, 70, 137, 147, 180, 234, 260, 290, 323, 355, 432, 476, 549, 588, 673, 750, 785, 802, 841, 852, 881, 887, 951, 960, 993, 1017, 1036, 1055, 1071, 1096, 1098, 1156, 1159, 1174, 1198, 1254, 1264, 1282, 1290, 1305, 1334, 1351, 1374, 1413, 1436, 1476, 1491, 1506, 1514, 1527, 1631, 1686, 1690, 3030, 3038, 3092, 3107, 3116, 3121, 3137, 3150, 3157, 3158, 3165, 3171, 3178, 3203
Zero-point energy: 134.7 kcal/mol
Entropy at 298.15 K (vibrations below 60 cm^-1 counted as 60): 462.3 J/(mol K)
Rotational constants (GHz): 4.620, 0.282, 0.275

## CC/C=C/C=C/C=C/F, C8H11F

Vibrational wavenumbers, cm⁻¹: 44, 69, 89, 132, 189, 191, 245, 267, 309, 370, 405, 458, 542, 591, 784, 808, 838, 886, 918, 922, 967, 1016, 1033, 1094, 1122, 1132, 1170, 1198, 1238, 1266, 1298, 1324, 1329, 1331, 1348, 1388, 1413, 1490, 1506, 1513, 1647, 1700, 1708, 3028, 3038, 3074, 3115, 3121, 3127, 3136, 3144, 3150, 3183, 3215
Zero-point energy: 105.2 kcal/mol
Entropy at 298.15 K (vibrations below 60 cm^-1 counted as 60): 419.4 J/(mol K)
Rotational constants (GHz): 11.214, 0.372, 0.370